Computed positions (Å), relaxed molecules. Atoms in the order of the SMILES, hydrogens last

OB(O)/C=N/CC(F)(F)F

Bonds of each atom but hydrogen, with their lengths:
O1: B2 1.353, H11 0.964
B2: O1 1.353, O3 1.355, C4 1.579
O3: B2 1.355, H12 0.960
C4: B2 1.579, N5 1.278, H13 1.095
N5: C4 1.278, C6 1.446
C6: N5 1.446, C7 1.510, H14 1.094, H15 1.089
C7: C6 1.510, F8 1.339, F9 1.335, F10 1.333
F8: C7 1.339
F9: C7 1.335
F10: C7 1.333

Double bond: C4=N5

15
OB(O)/C=N/CC(F)(F)F
O 2.788 0.168 0.008
B 1.947 1.098 -0.500
O 2.400 2.162 -1.206
C 0.393 0.945 -0.266
N 0.013 -0.061 0.425
C -1.405 -0.224 0.654
C -1.838 -1.610 0.238
F -3.154 -1.756 0.434
F -1.598 -1.833 -1.056
F -1.219 -2.563 0.934
H 2.279 -0.506 0.473
H 3.356 2.163 -1.291
H -0.337 1.654 -0.671
H -2.018 0.496 0.104
H -1.610 -0.135 1.720

O=C(O)CO/C=C\F

Bonds of each atom but hydrogen, with their lengths:
O1: C2 1.198
C2: O1 1.198, O3 1.346, C4 1.512
O3: C2 1.346, H9 0.965
C4: C2 1.512, O5 1.406, H10 1.089, H11 1.089
O5: C4 1.406, C6 1.354
C6: O5 1.354, C7 1.330, H12 1.079
C7: C6 1.330, F8 1.350, H13 1.076
F8: C7 1.350

Double bonds: O1=C2, C6=C7

13
O=C(O)CO/C=C\F
O -0.287 0.595 1.799
C -0.292 -0.496 1.303
O -1.098 -1.500 1.694
C 0.602 -0.961 0.176
O 1.433 0.065 -0.306
C 0.876 1.043 -1.058
C -0.381 1.245 -1.442
F -1.419 0.452 -1.100
H -1.640 -1.155 2.414
H 1.265 -1.731 0.567
H -0.010 -1.400 -0.610
H 1.613 1.759 -1.386
H -0.663 2.085 -2.052

N[C@H]1C(=O)N[C@@H]1c1ccc(C(F)(F)F)cc1

Bonds of each atom but hydrogen, with their lengths:
N1: C2 1.436, H17 1.010, H18 1.011
C2: N1 1.436, C3 1.547, C6 1.564, H19 1.089
C3: C2 1.547, O4 1.202, N5 1.375
O4: C3 1.202
N5: C3 1.375, C6 1.465, H20 1.009
C6: C2 1.564, N5 1.465, C7 1.498, H21 1.091
C7: C6 1.498, C8 1.391, C16 1.395
C8: C7 1.391, C9 1.392, H22 1.081
C9: C8 1.392, C10 1.387, H23 1.079
C10: C9 1.387, C11 1.499, C15 1.393
C11: C10 1.499, F12 1.335, F13 1.340, F14 1.340
F12: C11 1.335
F13: C11 1.340
F14: C11 1.340
C15: C10 1.393, C16 1.385, H24 1.081
C16: C7 1.395, C15 1.385, H25 1.082

Double bond: C3=O4
Aromatic bonds: C7:C8, C7:C16, C8:C9, C9:C10, C10:C15, C15:C16

25
N[C@H]1C(=O)N[C@@H]1c1ccc(C(F)(F)F)cc1
N -3.265 0.944 1.152
C -1.916 0.694 1.576
C -1.633 0.087 2.970
O -1.973 0.323 4.099
N -0.874 -0.913 2.410
C -1.234 -0.601 1.025
C -0.106 -0.430 0.054
C 1.194 -0.187 0.484
C 2.216 0.017 -0.439
C 1.932 -0.018 -1.796
C 3.006 0.210 -2.817
F 4.220 0.289 -2.268
F 3.041 -0.778 -3.722
F 2.804 1.346 -3.499
C 0.632 -0.255 -2.238
C -0.379 -0.464 -1.314
H -3.568 1.860 1.451
H -3.904 0.273 1.556
H -1.298 1.571 1.388
H -0.569 -1.784 2.817
H -1.990 -1.274 0.618
H 1.410 -0.163 1.543
H 3.225 0.196 -0.102
H 0.419 -0.285 -3.297
H -1.389 -0.654 -1.653